**Reaction thermochemistry, computed (isolated molecules, 298.15 K, machine-learned potential, ±0.6 kcal/mol)**

reaction	type	ΔH (kcal/mol)
NC(F)C(=O)OCF + ClCl → NC(F)C(=O)OC(F)Cl + Cl	chlorination of a saturated carbon	-28.0
NC(F)C(=O)OCF + ClCl → NC(F)(Cl)C(=O)OCF + Cl	chlorination of a saturated carbon	-28.1
NC(F)C(=O)OCF + C → CC(N)F + O=COCF	exchange of groups with methane	2.1
NC(F)C(=O)OCF + C → CC(=O)OCF + NCF	exchange of groups with methane	-0.7
NC(F)C(=O)OCF + O → NC(F)C(=O)O + OCF	hydrolysis of the C(=O)-O bond	-0.7
NCNc1nnns1 + ClCl → NC(Cl)Nc1nnns1 + Cl	chlorination of a saturated carbon	-31.7
O=CCl + O → O=CO + Cl	hydrolysis of the acyl chloride	-10.6
O=CCl + OO → O=C(O)Cl + O	oxidation of the C(=O)-H group with hydrogen peroxide	-80.6
C=CN(C)CN(C)C + O → CC(O)N(C)CN(C)C	addition of water to the C=C bond	-11.4
C=CN(C)CN(C)C + [H][H] → CCN(C)CN(C)C	hydrogenation of the C=C bond	-24.0
C=CN(C)CN(C)C + Cl → CC(Cl)N(C)CN(C)C	addition of hydrogen chloride to the C=C bond	-16.8
C=CN(C)CN(C)C + O → CN(C)CN(C)CCO	addition of water to the C=C bond	-4.0
C=CN(C)CN(C)C + Br → CN(C)CN(C)CCBr	addition of hydrogen bromide to the C=C bond	-10.6
C=CN(C)CN(C)C + C=CC=C → CN(C)CN(C)C1CC=CCC1	Diels-Alder reaction with 1,3-butadiene	-32.6
C=CN(C)CN(C)C + ClCl → C=CN(CCl)CN(C)C + Cl	chlorination of a saturated carbon	-32.5
C=CN(C)CN(C)C + Br → CC(Br)N(C)CN(C)C	addition of hydrogen bromide to the C=C bond	-19.1